Geometry of CS/C(C)=C\C(F)(F)F, C5H7F3S, computed (isolated molecules, Å, at the energy minimum):

Rotational constants (GHz): 2.535, 0.847, 0.730

16
C5H7F3S
C -1.070 1.099 -0.052
H 0.932 -0.334 1.943
H -0.406 -1.459 1.745
C 1.855 -1.654 -0.224
H -1.586 1.608 0.748
C -0.109 -0.416 1.636
F -0.223 2.259 -1.926
H 2.368 -2.226 -0.993
H 2.536 -0.903 0.168
F -2.269 2.602 -1.354
C -0.293 0.041 0.220
S 0.454 -0.895 -1.066
C -1.309 1.669 -1.410
F -1.706 0.750 -2.302
H 1.538 -2.332 0.564
H -0.712 0.194 2.305